Calculated conformers (gas phase, atoms numbered as in the SMILES, hydrogens last, from a machine-learned potential, ±0.1 kcal/mol)

CC(C)(C)CC(=O)O/N=C/F:

conformer	shape	energy above the lowest (kcal/mol)
1	C1-C2-C5-C6 -176°; C2-C5-C6-O7 -76°; C5-C6-O8-N9 -176°; C6-O8-N9-C10 -176°	0.00
2	C1-C2-C5-C6 -55°; C2-C5-C6-O7 -76°; C5-C6-O8-N9 -180°; C6-O8-N9-C10 172°	0.03
3	C1-C2-C5-C6 61°; C2-C5-C6-O7 0°; C5-C6-O8-N9 -180°; C6-O8-N9-C10 -180°	0.36

CC(C)(C)CC(=O)O/N=C\F:

conformer	shape	energy above the lowest (kcal/mol)
1	C1-C2-C5-C6 175°; C2-C5-C6-O7 76°; C5-C6-O8-N9 177°; C6-O8-N9-C10 180°	0.00
2	C1-C2-C5-C6 -180°; C2-C5-C6-O7 0°; C5-C6-O8-N9 180°; C6-O8-N9-C10 179°	0.38
3	C1-C2-C5-C6 -180°; C2-C5-C6-O7 0°; C5-C6-O8-N9 1°; C6-O8-N9-C10 -179°	1.61